# Reaction energies, calculated (isolated molecules, 298.15 K, machine-learned potential, ±0.03 eV)

reaction	type	ΔH (eV)
C=CCCC(C#N)P(C)C + O -> CC(O)CCC(C#N)P(C)C	addition of water to the C=C bond	-0.508
C=CCCC(C#N)P(C)C + C=CC=C -> CP(C)C(C#N)CCC1CC=CCC1	Diels-Alder reaction with 1,3-butadiene	-1.691
C=CCCC(C#N)P(C)C + BrBr -> CP(C)C(C#N)CCC(Br)CBr	addition of bromine to the C=C bond	-1.202
C=CCCC(C#N)P(C)C + C -> C=CCCCP(C)C + CC#N	exchange of groups with methane	0.228
C=CCCC(C)C#N + Br -> CC(Br)CCC(C)C#N	addition of hydrogen bromide to the C=C bond	-0.848
C=CCCC(C)C#N + Br -> CC(C#N)CCCCBr	addition of hydrogen bromide to the C=C bond	-0.714
C=CCCC(C)C#N + BrBr -> CC(C#N)CCC(Br)CBr	addition of bromine to the C=C bond	-1.261
C=CCCC(C)C#N + O -> C=CCCC(C)C(N)=O	addition of water to the C≡N bond	-0.743
CC#CC(C#N)CC + ClCl -> CC#CC(C#N)C(C)Cl + Cl	chlorination of a saturated carbon	-1.266
CC#CC(C#N)CC + O -> CC#CC(CC)C(N)=O	addition of water to the C≡N bond	-0.914
CC#CC(C#N)CC + ClCl -> CC#CC(C#N)CCCl + Cl	chlorination of a saturated carbon	-1.226
CC#CC(C#N)CC + [H][H] -> CC=CC(C#N)CC	hydrogenation of the C#C bond to C=C	-1.814
CC#CCC(C#N)C(F)(F)F + O -> CC#CCC(C(N)=O)C(F)(F)F	addition of water to the C≡N bond	-0.869
CC#CCC(C#N)C(F)(F)F + C -> CC#CC + CC(C#N)C(F)(F)F	exchange of groups with methane	0.027
CC#CCC(C#N)C(F)(F)F + ClCl -> CC#CC(Cl)C(C#N)C(F)(F)F + Cl	chlorination of a saturated carbon	-1.000
CC#CCC(C#N)C(F)(F)F + ClCl -> N#CC(CC#CCCl)C(F)(F)F + Cl	chlorination of a saturated carbon	-1.017
CC#CCC(C#N)CC(=O)O + O -> CC#CCC(CC(=O)O)C(N)=O	addition of water to the C≡N bond	-0.884
CC#CCC(C#N)CC(=O)O -> CC#CCC(C)C#N + O=C=O	loss of carbon dioxide	-0.327
CC#CCC(C#N)CC(=O)O + [H][H] -> CC=CCC(C#N)CC(=O)O	hydrogenation of the C#C bond to C=C	-1.680
CC#CCC(C#N)CC(=O)O + C -> C#CC + CCC(C#N)CC(=O)O	exchange of groups with methane	0.230
CC(=O)CC(C#N)Cc1ccccc1 + C -> CCC(C)=O + N#CCCc1ccccc1	exchange of groups with methane	0.204
CC(=O)CC(C#N)Cc1ccccc1 + O[N+](=O)[O-] -> CC(=O)CC(C#N)Cc1ccc([N+](=O)[O-])cc1 + O	nitration of the aromatic ring with nitric acid	-1.306
CC(=O)CC(C#N)Cc1ccccc1 + O -> CC(O)(O)CC(C#N)Cc1ccccc1	hydration of the carbonyl group	-0.216
CC(=O)CC(C#N)Cc1ccccc1 + ClCl -> CC(=O)C(Cl)C(C#N)Cc1ccccc1 + Cl	chlorination of a saturated carbon	-1.110